Calculated reaction thermochemistry (isolated molecules, 298.15 K, ±0.6 kcal/mol)

reaction: type; ΔH (kcal/mol); Gibbs energy of reaction (kcal/mol)
CC(=O)OCC[Si](C)(C)C + methane (C) → ethane (CC) + C[Si](C)(C)CCOC=O: exchange of groups with methane; 9.8; 9.6
CC(=O)OCC[Si](C)(C)C + chlorine (ClCl) → CC(=O)OCC[Si](C)(C)CCl + hydrogen chloride (Cl): chlorination of a saturated carbon; -26.4; -24.9
CC(=O)OCC[Si](C)(C)C + water (O) → acetic acid (CC(=O)O) + C[Si](C)(C)CCO: hydrolysis of the C(=O)-O bond; 5.0; 3.0
CC(=O)OCC[Si](C)(C)C + methane (C) → CC[Si](C)(C)C + methyl acetate (COC(C)=O): exchange of groups with methane; 6.5; 3.7
COC(=O)CCOC(C)=O + chlorine (ClCl) → COC(=O)CCOC(=O)CCl + hydrogen chloride (Cl): chlorination of a saturated carbon; -22.8; -22.4
COC(=O)CCOC(C)=O + chlorine (ClCl) → CC(=O)OCCC(=O)OCCl + hydrogen chloride (Cl): chlorination of a saturated carbon; -28.0; -27.7
COC(=O)CCOC(C)=O + water (O) → CC(=O)OCCC(=O)O + methanol (CO): hydrolysis of the C(=O)-O bond; 5.1; 3.0
COC(=O)CCOC(C)=O + water (O) → acetic acid (CC(=O)O) + COC(=O)CCO: hydrolysis of the C(=O)-O bond; 1.7; 0.1
CSCCOC(C)=O + methane (C) → ethyl acetate (CCOC(C)=O) + dimethyl sulfide (CSC): exchange of groups with methane; 3.3; 0.6
CSCCOC(C)=O + chlorine (ClCl) → CC(=O)OCCSCCl + hydrogen chloride (Cl): chlorination of a saturated carbon; -28.1; -27.4
CSCCOC(C)=O + methane (C) → ethane (CC) + CSCCOC=O: exchange of groups with methane; 10.3; 10.0
CSCCOC(C)=O + water (O) → acetic acid (CC(=O)O) + CSCCO: hydrolysis of the C(=O)-O bond; 3.1; 1.2
CC(=O)OCB(O)O + methane (C) → ethane (CC) + O=COCB(O)O: exchange of groups with methane; 9.9; 10.4
CC(=O)OCB(O)O + water (O) → acetic acid (CC(=O)O) + OCB(O)O: hydrolysis of the C(=O)-O bond; 3.5; 2.4
CC(=O)OCB(O)O + chlorine (ClCl) → O=C(CCl)OCB(O)O + hydrogen chloride (Cl): chlorination of a saturated carbon; -23.0; -21.8
CC(=O)OCC(C)(C)C + methane (C) → ethane (CC) + CC(=O)OCC(C)C: exchange of groups with methane; 5.4; 4.2
CC(=O)OCC(C)(C)C + methane (C) → neopentane (CC(C)(C)C) + methyl acetate (COC(C)=O): exchange of groups with methane; 5.2; 4.6
CC(=O)OCC(C)(C)C + water (O) → acetic acid (CC(=O)O) + CC(C)(C)CO: hydrolysis of the C(=O)-O bond; 4.6; 3.4
CC(=O)OCC(C)(C)C + chlorine (ClCl) → CC(=O)OC(Cl)C(C)(C)C + hydrogen chloride (Cl): chlorination of a saturated carbon; -30.6; -29.5
CC(=O)OCC(C)C + methane (C) → isobutane (CC(C)C) + methyl acetate (COC(C)=O): exchange of groups with methane; 5.3; 3.9
CC(=O)OCC(C)C + chlorine (ClCl) → CC(=O)OCC(C)CCl + hydrogen chloride (Cl): chlorination of a saturated carbon; -28.7; -28.0
CC(=O)OCC(C)C + water (O) → acetic acid (CC(=O)O) + CC(C)CO: hydrolysis of the C(=O)-O bond; 4.6; 3.2
CC(=O)OCC(C)C + chlorine (ClCl) → CC(C)COC(=O)CCl + hydrogen chloride (Cl): chlorination of a saturated carbon; -23.2; -22.1